Computed positions (Å) and forces (kJ/mol/Å, ±0.9), a distorted molecule. Atoms in the order of the SMILES, hydrogens last

CO/C(C)=C\CF

Energy above the relaxed shape: 131.6 kJ/mol

16
positions, forces
C -1.873 -0.548 0.798 45.9 -543.7 -105.4
O -0.862 -0.521 -0.281 -434.5 -147.7 94.9
C 0.310 -0.181 0.103 407.0 272.3 -18.1
C 0.834 -0.596 1.464 128.9 171.4 -31.8
C 1.029 0.622 -0.776 284.3 -341.5 574.8
C 0.668 0.898 -2.048 -428.2 228.1 -498.0
F 0.742 2.315 -2.197 18.9 32.0 -29.1
H -2.768 -0.977 0.300 42.6 84.3 30.4
H -1.988 0.365 1.219 -41.8 270.9 104.1
H -1.656 -1.365 1.640 3.5 177.1 -171.4
H 0.724 -1.633 1.643 30.0 -117.4 -11.8
H 1.892 -0.215 1.594 -104.5 -84.0 -39.3
H 0.325 -0.144 2.297 -59.4 47.8 14.5
H 2.111 0.763 -0.530 -104.3 5.1 -0.5
H -0.422 0.688 -2.300 107.1 -2.9 72.5
H 1.151 0.534 -2.937 104.7 -51.6 14.3